## Calculated conformers (isolated molecules, atoms numbered as in the SMILES, hydrogens last, from a machine-learned potential, ±0.004 eV)

### CC(=O)C/C=N/Cc1ccc(Cl)cc1

conformer: shape, energy above the lowest (eV)
- 1: C1-C2-C4-C5 180°; C2-C4-C5-N6 -109°; C5-N6-C7-C8 -109°; N6-C7-C8-C9 -134°, 0.000
- 2: C1-C2-C4-C5 -180°; C2-C4-C5-N6 113°; C5-N6-C7-C8 109°; N6-C7-C8-C9 133°, 0.000
- 3: C1-C2-C4-C5 -85°; C2-C4-C5-N6 102°; C5-N6-C7-C8 119°; N6-C7-C8-C9 55°, 0.016
- 4: C1-C2-C4-C5 89°; C2-C4-C5-N6 -110°; C5-N6-C7-C8 117°; N6-C7-C8-C9 -124°, 0.035
- 5: C1-C2-C4-C5 -56°; C2-C4-C5-N6 98°; C5-N6-C7-C8 111°; N6-C7-C8-C9 52°, 0.036

### CC(=O)C/C=N\Cc1ccc(Cl)cc1

- 1: C1-C2-C4-C5 -47°; C2-C4-C5-N6 -68°; C5-N6-C7-C8 106°; N6-C7-C8-C9 48°, 0.000
- 2: C1-C2-C4-C5 148°; C2-C4-C5-N6 -106°; C5-N6-C7-C8 67°; N6-C7-C8-C9 25°, 0.010
- 3: C1-C2-C4-C5 107°; C2-C4-C5-N6 -124°; C5-N6-C7-C8 77°; N6-C7-C8-C9 -140°, 0.016